# Conformers, computed (gas phase, atoms numbered as in the SMILES, hydrogens last, ±0.004 eV)

## CN(C)[SiH2]OCBr

conformer	shape	ΔE (eV)
1	C1-N2-Si4-O5 -68°; N2-Si4-O5-C6 -70°; Si4-O5-C6-Br7 78°	0.000
2	C1-N2-Si4-O5 -92°; N2-Si4-O5-C6 -151°; Si4-O5-C6-Br7 -73°	0.070
3	C1-N2-Si4-O5 93°; N2-Si4-O5-C6 -63°; Si4-O5-C6-Br7 -176°	0.160
4	C1-N2-Si4-O5 72°; N2-Si4-O5-C6 59°; Si4-O5-C6-Br7 -179°	0.160
5	C1-N2-Si4-O5 80°; N2-Si4-O5-C6 178°; Si4-O5-C6-Br7 -176°	0.190

## O=C(OC/N=C/c1nnon1)c1nn[nH]n1

conformer	shape	ΔE (eV)
1	O1-C2-O3-C4 0°; C2-O3-C4-N5 176°; O3-C4-N5-C6 0°; N5-C6-C7-N8 0°; O1-C2-C12-N13 178°	0.000
2	O1-C2-O3-C4 0°; C2-O3-C4-N5 176°; O3-C4-N5-C6 -1°; N5-C6-C7-N8 -1°; O1-C2-C12-N13 -1°	0.020
3	O1-C2-O3-C4 2°; C2-O3-C4-N5 77°; O3-C4-N5-C6 -127°; N5-C6-C7-N8 -1°; O1-C2-C12-N13 178°	0.088
4	O1-C2-O3-C4 -2°; C2-O3-C4-N5 -77°; O3-C4-N5-C6 125°; N5-C6-C7-N8 179°; O1-C2-C12-N13 -178°	0.130
5	O1-C2-O3-C4 3°; C2-O3-C4-N5 78°; O3-C4-N5-C6 -123°; N5-C6-C7-N8 -179°; O1-C2-C12-N13 0°	0.134

## O=C(OC/N=C\c1nnon1)c1nn[nH]n1

conformer	shape	ΔE (eV)
1	O1-C2-O3-C4 -3°; C2-O3-C4-N5 -77°; O3-C4-N5-C6 173°; N5-C6-C7-N8 -173°; O1-C2-C12-N13 -178°	0.000
2	O1-C2-O3-C4 3°; C2-O3-C4-N5 77°; O3-C4-N5-C6 -177°; N5-C6-C7-N8 -5°; O1-C2-C12-N13 175°	0.017
3	O1-C2-O3-C4 0°; C2-O3-C4-N5 180°; O3-C4-N5-C6 -180°; N5-C6-C7-N8 180°; O1-C2-C12-N13 -180°	0.055
4	O1-C2-O3-C4 0°; C2-O3-C4-N5 -180°; O3-C4-N5-C6 180°; N5-C6-C7-N8 0°; O1-C2-C12-N13 180°	0.076
5	O1-C2-O3-C4 0°; C2-O3-C4-N5 -180°; O3-C4-N5-C6 -180°; N5-C6-C7-N8 0°; O1-C2-C12-N13 0°	0.079

## CC(=O)/C=C/C=C/C=C/B(O)O

conformer	shape	ΔE (eV)
1	C1-C2-C4-C5 0°; C4-C5-C6-C7 -180°; C6-C7-C8-C9 -180°; C8-C9-B10-O11 -179°; C9-B10-O11-H22 0°	0.000
2	C1-C2-C4-C5 178°; C4-C5-C6-C7 180°; C6-C7-C8-C9 179°; C8-C9-B10-O11 178°; C9-B10-O11-H22 0°	0.009
3	C1-C2-C4-C5 -1°; C4-C5-C6-C7 180°; C6-C7-C8-C9 21°; C8-C9-B10-O11 -1°; C9-B10-O11-H22 -180°	0.133
4	C1-C2-C4-C5 -2°; C4-C5-C6-C7 15°; C6-C7-C8-C9 179°; C8-C9-B10-O11 178°; C9-B10-O11-H22 0°	0.133

## CC(=O)/C=C/C=C\C=C/B(O)O

conformer	shape	ΔE (eV)
1	C1-C2-C4-C5 0°; C4-C5-C6-C7 180°; C6-C7-C8-C9 -179°; C8-C9-B10-O11 177°; C9-B10-O11-H22 0°	0.000
2	C1-C2-C4-C5 179°; C4-C5-C6-C7 179°; C6-C7-C8-C9 -174°; C8-C9-B10-O11 37°; C9-B10-O11-H22 5°	0.056
3	C1-C2-C4-C5 0°; C4-C5-C6-C7 179°; C6-C7-C8-C9 180°; C8-C9-B10-O11 0°; C9-B10-O11-H22 -179°	0.109
4	C1-C2-C4-C5 180°; C4-C5-C6-C7 -179°; C6-C7-C8-C9 -176°; C8-C9-B10-O11 46°; C9-B10-O11-H22 4°	0.127
5	C1-C2-C4-C5 176°; C4-C5-C6-C7 -39°; C6-C7-C8-C9 172°; C8-C9-B10-O11 179°; C9-B10-O11-H22 -180°	0.268

## CC(=O)/C=C/C=C\C=C\B(O)O

conformer	shape	ΔE (eV)
1	C1-C2-C4-C5 0°; C4-C5-C6-C7 -179°; C6-C7-C8-C9 179°; C8-C9-B10-O11 0°; C9-B10-O11-H22 180°	0.000
2	C1-C2-C4-C5 178°; C4-C5-C6-C7 179°; C6-C7-C8-C9 -180°; C8-C9-B10-O11 -180°; C9-B10-O11-H22 0°	0.025
3	C1-C2-C4-C5 0°; C4-C5-C6-C7 -179°; C6-C7-C8-C9 179°; C8-C9-B10-O11 0°; C9-B10-O11-H22 180°	0.103
4	C1-C2-C4-C5 177°; C4-C5-C6-C7 -172°; C6-C7-C8-C9 38°; C8-C9-B10-O11 -6°; C9-B10-O11-H22 179°	0.146